Geometry (computed, gas phase, Å, at the energy minimum)

26
C9H13NO3
H 2.603 1.101 0.169
H -3.260 -1.954 -0.616
C 2.127 0.635 -0.695
C -3.510 -2.307 0.381
C 0.982 -0.775 1.039
O -0.113 -0.142 -0.962
H -4.258 -1.646 0.817
O -2.339 -2.936 2.365
C -0.043 -1.506 1.562
H -3.934 -3.306 0.333
O 0.053 -2.102 2.735
C 1.020 2.809 -1.280
C 0.891 -0.111 -0.236
C -2.320 -2.336 1.294
C 1.432 4.076 -1.248
C 1.846 1.666 -1.784
H 0.029 2.561 -0.917
H 0.798 4.863 -0.868
H 2.826 -0.122 -1.064
H 2.792 2.043 -2.172
H -1.209 -1.137 -0.030
H 2.414 4.357 -1.608
N -1.231 -1.638 0.865
H 1.321 1.170 -2.601
H -0.803 -2.565 2.902
H 1.885 -0.697 1.622
SMILES: C=CCCC(=O)/C=C(/O)NC(C)=O

26
C9H13NO3
H 0.995 0.801 -0.540
C 1.293 -2.339 1.991
H 0.421 -1.174 3.548
O 0.888 1.328 -2.722
O -1.059 0.244 1.999
H 1.414 1.001 2.815
H 2.184 -1.182 3.545
C 0.016 0.368 1.374
C 1.300 -1.153 2.905
O -2.290 0.805 -0.071
C -0.293 1.436 -2.954
C 1.311 0.163 2.122
H -0.640 -3.040 2.437
H -1.406 2.732 -4.249
H -1.527 1.020 -4.661
H 0.300 -4.006 1.169
C -1.121 0.910 -0.669
C -0.850 1.797 -4.307
H -2.237 1.348 -2.278
N -1.276 1.241 -1.998
H -2.059 0.555 0.888
H 2.151 0.197 1.430
H -0.027 1.907 -5.003
C 0.065 0.709 -0.014
C 0.265 -3.175 1.858
H 2.182 -2.491 1.386
SMILES: C=CCCC(=O)/C=C(\O)NC(C)=O